Conformers, computed (gas phase, atoms numbered as in the SMILES, hydrogens last, from a machine-learned potential, ±0.4 kJ/mol)

**O=C(CO)C(=O)COc1ccccc1**

conformer,shape,ΔE (kJ/mol)
1,O1-C2-C3-O4 0°; C2-C3-O4-H17 -1°; O1-C2-C5-O6 -180°; C2-C5-C7-O8 -180°; C5-C7-O8-C9 -77°; hydrogen bond O4-H···O1 2.08 Å,0.0
2,O1-C2-C3-O4 -1°; C2-C3-O4-H17 1°; O1-C2-C5-O6 -179°; C2-C5-C7-O8 179°; C5-C7-O8-C9 180°; hydrogen bond O4-H···O1 2.08 Å,0.5
3,O1-C2-C3-O4 2°; C2-C3-O4-H17 -4°; O1-C2-C5-O6 -131°; C2-C5-C7-O8 37°; C5-C7-O8-C9 61°; hydrogen bond O4-H···O1 2.08 Å,1.0
4,O1-C2-C3-O4 0°; C2-C3-O4-H17 1°; O1-C2-C5-O6 142°; C2-C5-C7-O8 -53°; C5-C7-O8-C9 175°; hydrogen bond O4-H···O1 2.08 Å,3.9

**O=C(COc1ccccc1)C(=O)Cc1cccs1**

conformer,shape,ΔE (kJ/mol)
1,O1-C2-C3-O4 -133°; C2-C3-O4-C5 79°; C3-O4-C5-C6 171°; O1-C2-C11-O12 -140°; C2-C11-C13-C14 67°,0.0
2,O1-C2-C3-O4 3°; C2-C3-O4-C5 77°; C3-O4-C5-C6 -1°; O1-C2-C11-O12 -161°; C2-C11-C13-C14 78°,8.7
3,O1-C2-C3-O4 7°; C2-C3-O4-C5 76°; C3-O4-C5-C6 0°; O1-C2-C11-O12 -153°; C2-C11-C13-C14 79°,9.0
4,O1-C2-C3-O4 3°; C2-C3-O4-C5 -179°; C3-O4-C5-C6 2°; O1-C2-C11-O12 -163°; C2-C11-C13-C14 78°,9.8
5,O1-C2-C3-O4 -1°; C2-C3-O4-C5 -75°; C3-O4-C5-C6 178°; O1-C2-C11-O12 178°; C2-C11-C13-C14 176°,11.5